Bond strengths (calculated, isolated molecules, 298.15 K, ±2 kJ/mol):

CCCC(=O)NCOC:

bond	radicals formed	bond dissociation enthalpy (kJ/mol)
C-C	[CH3] (methyl radical) + [CH2]CC(=O)NCOC	376.9
C-C	[CH2]C (ethyl radical) + [CH2]C(=O)NCOC	358.8
C-C	[CH2]CC + COCN[C]=O	367.7
C-N	CCC[C]=O + COC[NH]	406.3
C-N	CCCC([NH])=O + [CH2]OC	402.6
C-O	[CH2]NC(=O)CCC + C[O] (methoxy radical)	346.0
C-O	CCCC(=O)NC[O] + [CH3] (methyl radical)	353.4
C-H	[CH2]CCC(=O)NCOC + [H] (hydrogen atom)	425.7
C-H	C[CH]CC(=O)NCOC + [H] (hydrogen atom)	415.8
C-H	CC[CH]C(=O)NCOC + [H] (hydrogen atom)	395.1
N-H	CCCC(=O)[N]COC + [H] (hydrogen atom)	454.8
C-H	CCCC(=O)N[CH]OC + [H] (hydrogen atom)	396.2
C-H	[CH2]OCNC(=O)CCC + [H] (hydrogen atom)	405.0

CCn1ccc(N)n1:

bond	radicals formed	bond dissociation enthalpy (kJ/mol)
C-C	[CH3] (methyl radical) + [CH2]n1ccc(N)n1	346.9
C-N	[CH2]C (ethyl radical) + NC1=N[N]C=C1	335.9
C-N	CCn1cc[c]n1 + [NH2] (amino radical)	454.9
C-H	[CH2]Cn1ccc(N)n1 + [H] (hydrogen atom)	430.2
C-H	C[CH]n1ccc(N)n1 + [H] (hydrogen atom)	383.3
C-H	CCn1[c]cc(N)n1 + [H] (hydrogen atom)	497.1
C-H	CCn1c[c]c(N)n1 + [H] (hydrogen atom)	504.9
N-H	CCn1ccc([NH])n1 + [H] (hydrogen atom)	374.9

COc1ccc(-c2ccc(C(C)=O)cc2)cc1:

bond	radicals formed	bond dissociation enthalpy (kJ/mol)
C-O	[CH3] (methyl radical) + CC(=O)c1ccc(-c2ccc([O])cc2)cc1	266.4
C-O	C[O] (methoxy radical) + CC(=O)c1ccc(-c2cc[c]cc2)cc1	427.7
C-C	COc1cc[c]cc1 + CC(=O)c1cc[c]cc1	500.3
C-C	COc1ccc(-c2cc[c]cc2)cc1 + C[C]=O (acetyl radical)	412.5
C-C	COc1ccc(-c2ccc([C]=O)cc2)cc1 + [CH3] (methyl radical)	354.9
C-H	[CH2]Oc1ccc(-c2ccc(C(C)=O)cc2)cc1 + [H] (hydrogen atom)	408.8
C-H	COc1[c]cc(-c2ccc(C(C)=O)cc2)cc1 + [H] (hydrogen atom)	471.2
C-H	COc1c[c]c(-c2ccc(C(C)=O)cc2)cc1 + [H] (hydrogen atom)	469.9
C-H	COc1ccc(-c2[c]cc(C(C)=O)cc2)cc1 + [H] (hydrogen atom)	470.1
C-H	COc1ccc(-c2c[c]c(C(C)=O)cc2)cc1 + [H] (hydrogen atom)	479.6
C-H	[CH2]C(=O)c1ccc(-c2ccc(OC)cc2)cc1 + [H] (hydrogen atom)	404.5